## Addition of hydrogen cyanide to the carbonyl group with C#N by substituent (calculated, isolated molecules, 298.15 K, ±0.6 kcal/mol)

| substituent | molecule | product | reaction enthalpy (kcal/mol) |
| --- | --- | --- | --- |
| trifluoromethoxy | O=CCCC(=O)OC(F)(F)F | N#CC(O)CCC(=O)OC(F)(F)F | -12.7 |
| methylsulfonyl | CS(=O)(=O)C(=O)CCC=O | CS(=O)(=O)C(=O)CCC(O)C#N | -15.5 |
| chloro | O=CCCC(=O)Cl | N#CC(O)CCC(=O)Cl | -12.7 |
| nitro | O=CCCC(=O)[N+](=O)[O-] | N#CC(O)CCC(=O)[N+](=O)[O-] | -11.8 |
| acetoxy | CC(=O)OC(=O)CCC=O | CC(=O)OC(=O)CCC(O)C#N | -13.2 |
| methylthio | CSC(=O)CCC=O | CSC(=O)CCC(O)C#N | -14.5 |
| mercapto | O=CCCC(=O)S | N#CC(O)CCC(=O)S | -13.8 |
| hydroxy | O=CCCC(=O)O | N#CC(O)CCC(=O)O | -14.1 |